Conformers (calculated, gas phase, atoms numbered as in the SMILES, hydrogens last, ±0.4 kJ/mol)

CC[C@H]1C[C@H]2[C@H](B(O)O)CCCC[C@]2(N)S1:

conformer	shape	energy above the lowest (kJ/mol)
1	C1-C2-C3-C4 65°; C5-C6-B7-O8 -88°; C6-B7-O8-H27 179°; C6-B7-O9-H28 0°; C13-C14-N15-H37 26°	0.00
2	C1-C2-C3-C4 64°; C5-C6-B7-O8 -58°; C6-B7-O8-H27 -178°; C6-B7-O9-H28 -2°; C13-C14-N15-H37 -84°	0.79
3	C1-C2-C3-C4 179°; C5-C6-B7-O8 -36°; C6-B7-O8-H27 -176°; C6-B7-O9-H28 175°; C13-C14-N15-H37 -57°	2.62
4	C1-C2-C3-C4 65°; C5-C6-B7-O8 130°; C6-B7-O8-H27 -2°; C6-B7-O9-H28 2°; C13-C14-N15-H37 -163°	14.66
5	C1-C2-C3-C4 64°; C5-C6-B7-O8 -55°; C6-B7-O8-H27 -178°; C6-B7-O9-H28 178°; C13-C14-N15-H37 75°	15.31

CC[C@H]1C[C@H]2[C@H](B(O)O)CCCC[C@@]2(N)S1:

conformer	shape	energy above the lowest (kJ/mol)
1	C1-C2-C3-C4 180°; C5-C6-B7-O8 161°; C6-B7-O8-H27 179°; C6-B7-O9-H28 -7°; C13-C14-N15-H37 42°; hydrogen bond O9-H···N15 1.80 Å	0.00
2	C1-C2-C3-C4 66°; C5-C6-B7-O8 161°; C6-B7-O8-H27 179°; C6-B7-O9-H28 -7°; C13-C14-N15-H37 43°; hydrogen bond O9-H···N15 1.80 Å	1.73
3	C1-C2-C3-C4 -53°; C5-C6-B7-O8 -35°; C6-B7-O8-H27 -176°; C6-B7-O9-H28 -4°; C13-C14-N15-H37 170°	25.52
4	C1-C2-C3-C4 -179°; C5-C6-B7-O8 109°; C6-B7-O8-H27 0°; C6-B7-O9-H28 -2°; C13-C14-N15-H37 51°	29.69
5	C1-C2-C3-C4 180°; C5-C6-B7-O8 -31°; C6-B7-O8-H27 -177°; C6-B7-O9-H28 175°; C13-C14-N15-H37 170°	31.54

CC[C@H]1C[C@H]2[C@@H](B(O)O)CCCC[C@]2(N)S1:

conformer	shape	energy above the lowest (kJ/mol)
1	C1-C2-C3-C4 179°; C5-C6-B7-O8 -35°; C6-B7-O8-H27 -174°; C6-B7-O9-H28 -8°; C13-C14-N15-H37 -174°	0.00
2	C1-C2-C3-C4 180°; C5-C6-B7-O8 -63°; C6-B7-O8-H27 -172°; C6-B7-O9-H28 174°; C13-C14-N15-H37 -44°	9.84
3	C1-C2-C3-C4 66°; C5-C6-B7-O8 -59°; C6-B7-O8-H27 -2°; C6-B7-O9-H28 -14°; C13-C14-N15-H37 -46°	17.43
4	C1-C2-C3-C4 64°; C5-C6-B7-O8 114°; C6-B7-O8-H27 178°; C6-B7-O9-H28 179°; C13-C14-N15-H37 26°	22.41

C#Cc1cc2cccc(CO)c2[nH]1:

conformer	shape	energy above the lowest (kJ/mol)
1	C8-C9-C10-O11 -137°; C9-C10-O11-H21 60°	0.00
2	C8-C9-C10-O11 143°; C9-C10-O11-H21 -180°; hydrogen bond N13-H···O11 2.24 Å	5.41

C=C[C@H](CC(C)=O)O/C=C/c1ccc(N)cc1:

conformer	shape	energy above the lowest (kJ/mol)
1	C1-C2-C3-C4 -105°; C2-C3-C4-C5 80°; C3-C4-C5-C6 -150°; C2-C3-O8-C9 -163°; C3-O8-C9-C10 2°	0.00
2	C1-C2-C3-C4 -118°; C2-C3-C4-C5 178°; C3-C4-C5-C6 113°; C2-C3-O8-C9 -70°; C3-O8-C9-C10 -175°	0.11
3	C1-C2-C3-C4 120°; C2-C3-C4-C5 69°; C3-C4-C5-C6 -169°; C2-C3-O8-C9 -161°; C3-O8-C9-C10 -148°	2.04
4	C1-C2-C3-C4 128°; C2-C3-C4-C5 -50°; C3-C4-C5-C6 -65°; C2-C3-O8-C9 -165°; C3-O8-C9-C10 -150°	4.78
5	C1-C2-C3-C4 -101°; C2-C3-C4-C5 74°; C3-C4-C5-C6 -152°; C2-C3-O8-C9 -163°; C3-O8-C9-C10 -157°	4.85

NC(=O)NCF:

conformer	shape	energy above the lowest (kJ/mol)
1	H7-N1-C2-O3 10°; N1-C2-N4-C5 -2°; C2-N4-C5-F6 72°	0.00
2	H7-N1-C2-O3 153°; N1-C2-N4-C5 169°; C2-N4-C5-F6 -89°	2.08

11
NC(=O)NCF conformer 1, 0.00 kJ/mol
N -1.5296 -0.0976 -0.0704
C -0.5625 -0.8361 0.5737
O -0.8012 -1.7783 1.2964
N 0.7342 -0.4517 0.2847
C 1.0830 0.5714 -0.6092
F 0.7960 1.8440 -0.0911
H -2.4560 -0.3243 0.2464
H -1.3545 0.8863 -0.1869
H 1.4271 -0.8482 0.8927
H 0.5138 0.4934 -1.5316
H 2.1497 0.5410 -0.8046

11
NC(=O)NCF conformer 2, 2.08 kJ/mol
N 1.0125 -0.2885 -1.6877
C -0.0852 -0.1474 -0.8699
O -1.2130 -0.0237 -1.2925
N 0.2025 -0.2456 0.4793
C -0.7656 0.1079 1.4406
F -0.6946 1.4625 1.7572
H 1.9067 0.0162 -1.3473
H 0.8213 -0.0597 -2.6467
H 1.1609 -0.3027 0.7704
H -0.5948 -0.4351 2.3658
H -1.7509 -0.0839 1.0309